Conformers of NC(=O)CNC(=O)c1cccc(O)c1, computed (gas phase, atoms numbered as in the SMILES, hydrogens last, from a machine-learned potential, ±0.1 kcal/mol)

conformer: shape | energy above the lowest (kcal/mol)
- 1: H15-N1-C2-O3 175°; N1-C2-C4-N5 69°; C2-C4-N5-C6 -83°; C4-N5-C6-O7 2°; N5-C6-C8-C9 20°; hydrogen bond N1-H···O7 2.03 Å | 0.00
- 2: H15-N1-C2-O3 176°; N1-C2-C4-N5 68°; C2-C4-N5-C6 -84°; C4-N5-C6-O7 1°; N5-C6-C8-C9 -23°; hydrogen bond N1-H···O7 2.04 Å | 0.14
- 3: H15-N1-C2-O3 5°; N1-C2-C4-N5 68°; C2-C4-N5-C6 -83°; C4-N5-C6-O7 2°; N5-C6-C8-C9 -158°; hydrogen bond N1-H···O7 2.03 Å | 0.57
- 4: H15-N1-C2-O3 178°; N1-C2-C4-N5 175°; C2-C4-N5-C6 174°; C4-N5-C6-O7 2°; N5-C6-C8-C9 -16° | 0.58
- 5: H15-N1-C2-O3 -175°; N1-C2-C4-N5 -69°; C2-C4-N5-C6 82°; C4-N5-C6-O7 0°; N5-C6-C8-C9 153°; hydrogen bond N1-H···O7 2.03 Å | 1.00